Effects of one substituent (calculated, isolated molecules, 298.15 K, machine-learned potential, ±0.02 eV):

Deprotonation enthalpy:

substituent	molecule	product	deprotonation enthalpy (eV)
nitro	N#CCC(N)C[N+](=O)[O-]	N#CCC([NH-])C[N+](=O)[O-]	15.880
methylsulfonyl	CS(=O)(=O)CC(N)CC#N	CS(=O)(=O)CC([NH-])CC#N	15.885
acetamido	CC(=O)NCC(N)CC#N	CC(=O)NCC([NH-])CC#N	15.935
cyano	N#CCC(N)CC#N	N#CCC([NH-])CC#N	16.016
hydroxymethyl	N#CCC(N)CCO	N#CCC([NH-])CCO	16.019
hydroxy	N#CCC(N)CO	N#CCC([NH-])CO	16.108
acetyl	CC(=O)CC(N)CC#N	CC(=O)CC([NH-])CC#N	16.185
trifluoromethyl	N#CCC(N)CC(F)(F)F	N#CCC([NH-])CC(F)(F)F	16.209
methylthio	CSCC(N)CC#N	CSCC([NH-])CC#N	16.278
fluoro	N#CCC(N)CF	N#CCC([NH-])CF	16.280
amino	N#CCC(N)CN	N#CCC([NH-])CN	16.320
methoxycarbonyl	COC(=O)CC(N)CC#N	COC(=O)CC([NH-])CC#N	16.345
tert-butyl	CC(C)(C)CC(N)CC#N	CC(C)(C)CC([NH-])CC#N	16.351
aminomethyl	N#CCC(N)CCN	N#CCC([NH-])CCN	16.414
vinyl	C=CCC(N)CC#N	C=CCC([NH-])CC#N	16.438
ethyl	CCCC(N)CC#N	CCCC([NH-])CC#N	16.473
methyl	CCC(N)CC#N	CCC([NH-])CC#N	16.494
dimethylamino	CN(C)CC(N)CC#N	CN(C)CC([NH-])CC#N	16.501
methoxy	COCC(N)CC#N	COCC([NH-])CC#N	16.519
H	CC(N)CC#N	CC([NH-])CC#N	16.556

substituent	molecule	product	deprotonation enthalpy (eV)
cyano	N#CC(N)C(=O)OCCc1ccccc1	N#CC([NH-])C(=O)OCCc1ccccc1	15.950
acetamido	CC(=O)NC(N)C(=O)OCCc1ccccc1	CC(=O)NC([NH-])C(=O)OCCc1ccccc1	16.112
carbamoyl	NC(=O)C(N)C(=O)OCCc1ccccc1	[NH-]C(C(N)=O)C(=O)OCCc1ccccc1	16.129
methoxy	COC(N)C(=O)OCCc1ccccc1	COC([NH-])C(=O)OCCc1ccccc1	16.175
formyl	NC(C=O)C(=O)OCCc1ccccc1	[NH-]C(C=O)C(=O)OCCc1ccccc1	16.236
acetyl	CC(=O)C(N)C(=O)OCCc1ccccc1	CC(=O)C([NH-])C(=O)OCCc1ccccc1	16.236
hydroxy	NC(O)C(=O)OCCc1ccccc1	[NH-]C(O)C(=O)OCCc1ccccc1	16.262
hydroxymethyl	NC(CO)C(=O)OCCc1ccccc1	[NH-]C(CO)C(=O)OCCc1ccccc1	16.274
amino	NC(N)C(=O)OCCc1ccccc1	[NH-]C(N)C(=O)OCCc1ccccc1	16.352
dimethylamino	CN(C)C(N)C(=O)OCCc1ccccc1	CN(C)C([NH-])C(=O)OCCc1ccccc1	16.407
vinyl	C=CC(N)C(=O)OCCc1ccccc1	C=CC([NH-])C(=O)OCCc1ccccc1	16.420
aminomethyl	NCC(N)C(=O)OCCc1ccccc1	[NH-]C(CN)C(=O)OCCc1ccccc1	16.487
ethynyl	C#CC(N)C(=O)OCCc1ccccc1	C#CC([NH-])C(=O)OCCc1ccccc1	16.488
methoxycarbonyl	COC(=O)C(N)C(=O)OCCc1ccccc1	COC(=O)C([NH-])C(=O)OCCc1ccccc1	16.528
tert-butyl	CC(C)(C)C(N)C(=O)OCCc1ccccc1	CC(C)(C)C([NH-])C(=O)OCCc1ccccc1	16.600
isopropyl	CC(C)C(N)C(=O)OCCc1ccccc1	CC(C)C([NH-])C(=O)OCCc1ccccc1	16.601
ethyl	CCC(N)C(=O)OCCc1ccccc1	CCC([NH-])C(=O)OCCc1ccccc1	16.610
methyl	CC(N)C(=O)OCCc1ccccc1	CC([NH-])C(=O)OCCc1ccccc1	16.630
cyclopropyl	NC(C(=O)OCCc1ccccc1)C1CC1	[NH-]C(C(=O)OCCc1ccccc1)C1CC1	16.638
H	NCC(=O)OCCc1ccccc1	[NH-]CC(=O)OCCc1ccccc1	16.670

Proton affinity:

substituent	molecule	product	proton affinity (eV)
nitro	CC(C)c1nc([N+](=O)[O-])co1	CC(C)c1[nH+]c([N+](=O)[O-])co1	8.872
trifluoromethyl	CC(C)c1nc(C(F)(F)F)co1	CC(C)c1[nH+]c(C(F)(F)F)co1	9.053
chloro	CC(C)c1nc(Cl)co1	CC(C)c1[nH+]c(Cl)co1	9.254
formyl	CC(C)c1nc(C=O)co1	CC(C)c1[nH+]c(C=O)co1	9.318
hydroxy	CC(C)c1nc(O)co1	CC(C)c1[nH+]c(O)co1	9.366
carbamoyl	CC(C)c1nc(C(N)=O)co1	CC(C)c1[nH+]c(C(N)=O)co1	9.376
ethynyl	C#Cc1coc(C(C)C)n1	C#Cc1coc(C(C)C)[nH+]1	9.472
mercapto	CC(C)c1nc(S)co1	CC(C)c1[nH+]c(S)co1	9.483
acetyl	CC(=O)c1coc(C(C)C)n1	CC(=O)c1coc(C(C)C)[nH+]1	9.487
methoxycarbonyl	COC(=O)c1coc(C(C)C)n1	COC(=O)c1coc(C(C)C)[nH+]1	9.565
vinyl	C=Cc1coc(C(C)C)n1	C=Cc1coc(C(C)C)[nH+]1	9.584
methyl	Cc1coc(C(C)C)n1	Cc1coc(C(C)C)[nH+]1	9.673
cyclopropyl	CC(C)c1nc(C2CC2)co1	CC(C)c1[nH+]c(C2CC2)co1	9.676
hydroxymethyl	CC(C)c1nc(CO)co1	CC(C)c1[nH+]c(CO)co1	9.692
ethyl	CCc1coc(C(C)C)n1	CCc1coc(C(C)C)[nH+]1	9.718
dimethylamino	CC(C)c1nc(N(C)C)co1	CC(C)c1[nH+]c(N(C)C)co1	9.719
isopropyl	CC(C)c1coc(C(C)C)n1	CC(C)c1coc(C(C)C)[nH+]1	9.751
tert-butyl	CC(C)c1nc(C(C)(C)C)co1	CC(C)c1[nH+]c(C(C)(C)C)co1	9.776
benzyl	CC(C)c1nc(Cc2ccccc2)co1	CC(C)c1[nH+]c(Cc2ccccc2)co1	9.835
aminomethyl	CC(C)c1nc(CN)co1	CC(C)c1[nH+]c(CN)co1	9.855